**Conformers, calculated (gas phase, atoms numbered as in the SMILES, hydrogens last, machine-learned potential, ±0.4 kJ/mol)**

CC[C@]1(/C=N/O)C[C@H](C(C)(C)CCl)CN1:

conformer: shape | ΔE (kJ/mol)
1: C1-C2-C3-C4 -61°; C2-C3-C4-N5 130°; C4-N5-O6-H22 180°; C7-C8-C9-C10 176°; C8-C9-C12-Cl13 56°; hydrogen bond N15-H···N5 2.16 Å | 0.0
2: C1-C2-C3-C4 65°; C2-C3-C4-N5 -127°; C4-N5-O6-H22 -180°; C7-C8-C9-C10 58°; C8-C9-C12-Cl13 -58° | 0.9
3: C1-C2-C3-C4 64°; C2-C3-C4-N5 -129°; C4-N5-O6-H22 -179°; C7-C8-C9-C10 56°; C8-C9-C12-Cl13 -179° | 1.9
4: C1-C2-C3-C4 -65°; C2-C3-C4-N5 115°; C4-N5-O6-H22 -178°; C7-C8-C9-C10 57°; C8-C9-C12-Cl13 180° | 2.1
5: C1-C2-C3-C4 62°; C2-C3-C4-N5 124°; C4-N5-O6-H22 180°; C7-C8-C9-C10 -62°; C8-C9-C12-Cl13 56°; hydrogen bond N15-H···N5 2.14 Å | 4.6

CC[C@]1(/C=N/O)C[C@@H](C(C)(C)CCl)CN1:

1: C1-C2-C3-C4 63°; C2-C3-C4-N5 -118°; C4-N5-O6-H22 -180°; C7-C8-C9-C10 62°; C8-C9-C12-Cl13 -58° | 0.0
2: C1-C2-C3-C4 62°; C2-C3-C4-N5 -121°; C4-N5-O6-H22 -180°; C7-C8-C9-C10 64°; C8-C9-C12-Cl13 -56° | 0.1
3: C1-C2-C3-C4 -66°; C2-C3-C4-N5 120°; C4-N5-O6-H22 180°; C7-C8-C9-C10 -171°; C8-C9-C12-Cl13 -56° | 1.1
4: C1-C2-C3-C4 -66°; C2-C3-C4-N5 120°; C4-N5-O6-H22 180°; C7-C8-C9-C10 66°; C8-C9-C12-Cl13 178° | 3.6
5: C1-C2-C3-C4 -172°; C2-C3-C4-N5 -117°; C4-N5-O6-H22 180°; C7-C8-C9-C10 62°; C8-C9-C12-Cl13 -57° | 4.0

CC[C@]1(/C=N\O)C[C@H](C(C)(C)CCl)CN1:

1: C1-C2-C3-C4 62°; C2-C3-C4-N5 83°; C4-N5-O6-H22 14°; C7-C8-C9-C10 -64°; C8-C9-C12-Cl13 -58°; hydrogen bond O6-H···N15 1.77 Å | 0.0
2: C1-C2-C3-C4 -54°; C2-C3-C4-N5 -69°; C4-N5-O6-H22 -179°; C7-C8-C9-C10 176°; C8-C9-C12-Cl13 57° | 1.7
3: C1-C2-C3-C4 -57°; C2-C3-C4-N5 -67°; C4-N5-O6-H22 -179°; C7-C8-C9-C10 179°; C8-C9-C12-Cl13 177° | 2.2
4: C1-C2-C3-C4 -177°; C2-C3-C4-N5 75°; C4-N5-O6-H22 -180°; C7-C8-C9-C10 174°; C8-C9-C12-Cl13 -180°; hydrogen bond N15-H···O6 2.14 Å | 2.5
5: C1-C2-C3-C4 64°; C2-C3-C4-N5 -180°; C4-N5-O6-H22 -180°; C7-C8-C9-C10 64°; C8-C9-C12-Cl13 -56°; hydrogen bond N15-H···O6 2.29 Å | 4.2

CC[C@]1(/C=N\O)C[C@@H](C(C)(C)CCl)CN1:

1: C1-C2-C3-C4 -57°; C2-C3-C4-N5 -66°; C4-N5-O6-H22 180°; C7-C8-C9-C10 -61°; C8-C9-C12-Cl13 58° | 0.0
2: C1-C2-C3-C4 177°; C2-C3-C4-N5 -71°; C4-N5-O6-H22 180°; C7-C8-C9-C10 -173°; C8-C9-C12-Cl13 -56° | 0.3
3: C1-C2-C3-C4 -54°; C2-C3-C4-N5 -66°; C4-N5-O6-H22 180°; C7-C8-C9-C10 178°; C8-C9-C12-Cl13 -177° | 1.1
4: C1-C2-C3-C4 -58°; C2-C3-C4-N5 -65°; C4-N5-O6-H22 180°; C7-C8-C9-C10 -63°; C8-C9-C12-Cl13 177° | 3.3
5: C1-C2-C3-C4 178°; C2-C3-C4-N5 -71°; C4-N5-O6-H22 -180°; C7-C8-C9-C10 -179°; C8-C9-C12-Cl13 -176° | 4.7

CC[C@]1(/C=N/O)C[C@H]1COc1ccc(SCCl)nn1:

1: C1-C2-C3-C4 -68°; C2-C3-C4-N5 -145°; C4-N5-O6-H26 -179°; C7-C8-C9-O10 135°; C8-C9-O10-C11 70° | 0.0
2: C1-C2-C3-C4 65°; C2-C3-C4-N5 -140°; C4-N5-O6-H26 -178°; C7-C8-C9-O10 141°; C8-C9-O10-C11 75° | 0.8
3: C1-C2-C3-C4 -64°; C2-C3-C4-N5 -146°; C4-N5-O6-H26 179°; C7-C8-C9-O10 148°; C8-C9-O10-C11 180° | 2.7
4: C1-C2-C3-C4 65°; C2-C3-C4-N5 -138°; C4-N5-O6-H26 -178°; C7-C8-C9-O10 -72°; C8-C9-O10-C11 -74° | 4.2
5: C1-C2-C3-C4 -69°; C2-C3-C4-N5 110°; C4-N5-O6-H26 180°; C7-C8-C9-O10 -74°; C8-C9-O10-C11 -76° | 9.5

CC[C@]1(/C=N\O)C[C@H]1COc1ccc(SCCl)nn1:

1: C1-C2-C3-C4 -62°; C2-C3-C4-N5 -76°; C4-N5-O6-H26 -179°; C7-C8-C9-O10 149°; C8-C9-O10-C11 -179° | 0.0
2: C1-C2-C3-C4 66°; C2-C3-C4-N5 -98°; C4-N5-O6-H26 -179°; C7-C8-C9-O10 151°; C8-C9-O10-C11 180° | 2.0
3: C1-C2-C3-C4 66°; C2-C3-C4-N5 -97°; C4-N5-O6-H26 -180°; C7-C8-C9-O10 -78°; C8-C9-O10-C11 180° | 6.4
4: C1-C2-C3-C4 -63°; C2-C3-C4-N5 -78°; C4-N5-O6-H26 -179°; C7-C8-C9-O10 -75°; C8-C9-O10-C11 -77° | 9.4